## Computed bond strengths (gas phase, 298.15 K, ±0.02 eV)

### CCCC(=O)N(C)CBr

bond: radicals formed; bond dissociation enthalpy (eV)
C-C: methyl radical ([CH3]) + [CH2]CC(=O)N(C)CBr; 3.900
C-C: ethyl radical ([CH2]C) + [CH2]C(=O)N(C)CBr; 3.736
C-C: [CH2]CC + CN([C]=O)CBr; 3.800
C-N: CCC[C]=O + C[N]CBr; 4.008
C-N: CCCC(=O)[N]CBr + methyl radical ([CH3]); 3.964
C-N: CCCC(=O)[N]C + [CH2]Br; 3.980
C-Br: [CH2]N(C)C(=O)CCC + bromine atom ([Br]); 2.874
C-H: [CH2]CCC(=O)N(C)CBr + hydrogen atom ([H]); 4.402
C-H: C[CH]CC(=O)N(C)CBr + hydrogen atom ([H]); 4.293
C-H: CC[CH]C(=O)N(C)CBr + hydrogen atom ([H]); 4.096
C-H: [CH2]N(CBr)C(=O)CCC + hydrogen atom ([H]); 4.123
C-H: CCCC(=O)N(C)[CH]Br + hydrogen atom ([H]); 4.191

### C#CC1CC(CO)CCC1Cc1ccccc1

C-C: [C]#C + OCC1C[CH]C(Cc2ccccc2)CC1; 5.447
C-C: C#CC1C[CH]CCC1Cc1ccccc1 + [CH2]O; 3.743
C-O: C#CC1CC([CH2])CCC1Cc1ccccc1 + hydroxyl radical ([OH]); 4.092
C-C: C#CC1[CH]CCC(CO)C1 + benzyl radical ([CH2]c1ccccc1); 3.449
C-C: C#CC1CC(CO)CCC1[CH2] + phenyl radical ([c]1ccccc1); 4.522
C-H: [C]#CC1CC(CO)CCC1Cc1ccccc1 + hydrogen atom ([H]); 5.744
C-H: C#C[C]1CC(CO)CCC1Cc1ccccc1 + hydrogen atom ([H]); 3.868
C-H: C#CC1[CH]C(CO)CCC1Cc1ccccc1 + hydrogen atom ([H]); 4.355
C-H: C#CC1C[C](CO)CCC1Cc1ccccc1 + hydrogen atom ([H]); 4.204
C-H: C#CC1CC([CH]O)CCC1Cc1ccccc1 + hydrogen atom ([H]); 4.139
O-H: C#CC1CC(C[O])CCC1Cc1ccccc1 + hydrogen atom ([H]); 4.533
C-H: C#CC1CC(CO)[CH]CC1Cc1ccccc1 + hydrogen atom ([H]); 4.298
C-H: C#CC1CC(CO)C[CH]C1Cc1ccccc1 + hydrogen atom ([H]); 4.317
C-H: C#CC1CC(CO)CC[C]1Cc1ccccc1 + hydrogen atom ([H]); 4.276
C-H: C#CC1CC(CO)CCC1[CH]c1ccccc1 + hydrogen atom ([H]); 3.894
C-H: C#CC1CC(CO)CCC1Cc1[c]cccc1 + hydrogen atom ([H]); 4.869
C-H: C#CC1CC(CO)CCC1Cc1c[c]ccc1 + hydrogen atom ([H]); 4.873
C-H: C#CC1CC(CO)CCC1Cc1cc[c]cc1 + hydrogen atom ([H]); 4.892

### COCC(O)(C#N)C=O

C-O: methyl radical ([CH3]) + N#CC(O)(C=O)C[O]; 3.691
C-O: methoxy radical (C[O]) + [CH2]C(O)(C#N)C=O; 3.751
C-C: [CH2]OC + N#C[C](O)C=O; 2.759
C-O: COC[C](C#N)C=O + hydroxyl radical ([OH]); 3.519
C-C: COC[C](O)C=O + [C]#N; 4.098
C-C: COC[C](O)C#N + formyl radical ([CH]=O); 2.953
C-H: [CH2]OCC(O)(C#N)C=O + hydrogen atom ([H]); 4.225
C-H: CO[CH]C(O)(C#N)C=O + hydrogen atom ([H]); 4.142
O-H: COCC([O])(C#N)C=O + hydrogen atom ([H]); 4.738
C-H: COCC(O)([C]=O)C#N + hydrogen atom ([H]); 4.016